Bond lengths and angles, computed (isolated molecules, atoms numbered as in the SMILES, hydrogens last):

**CS(=O)(=O)C(=O)[C@H]1C[C@@H]2NC[C@H](C=O)C[C@@H]2CS1**

bond	length (Å)
C1-S2	1.762
S2=O3	1.435
S2=O4	1.436
S2-C5	1.850
C5=O6	1.199
C5-C7	1.499
C7-C8	1.533
C8-C9	1.524
C9-N10	1.456
N10-C11	1.456
C11-C12	1.521
C12-C13	1.514
C13=O14	1.205
C12-C15	1.533
C15-C16	1.533
C16-C17	1.525
C17-S18	1.809
S18-C7	1.808
C16-C9	1.532
C1-H19	1.085
C1-H20	1.088
C1-H21	1.086
C7-H22	1.094
C8-H23	1.093
C8-H24	1.091
C9-H25	1.103
N10-H26	1.012
C11-H27	1.088
C11-H28	1.100
C12-H29	1.097
C13-H30	1.108
C15-H31	1.092
C15-H32	1.094
C16-H33	1.093
C17-H34	1.089
C17-H35	1.090

angle	value (degrees)
C1-S2-O3	108.9
C1-S2-O4	109.5
C1-S2-C5	101.9
O3-S2-O4	120.0
O3-S2-C5	107.4
O4-S2-C5	107.6
S2-C5-O6	117.9
S2-C5-C7	114.6
O6-C5-C7	127.5
C5-C7-C8	111.7
C5-C7-S18	108.8
C8-C7-S18	111.8
C7-C8-C9	111.9
C8-C9-N10	109.8

**CS(=O)(=O)C(=O)[C@H]1CC[C@@H](NS(=O)(=O)c2ccccc2)O1**

bond	length (Å)
C1-S2	1.761
S2=O3	1.435
S2=O4	1.433
S2-C5	1.833
C5=O6	1.202
C5-C7	1.521
C7-C8	1.533
C8-C9	1.525
C9-C10	1.532
C10-N11	1.437
N11-S12	1.644
S12=O13	1.426
S12=O14	1.425
S12-C15	1.762
C15:C16	1.392
C16:C17	1.389
C17:C18	1.392
C18:C19	1.391
C19:C20	1.390
C10-O21	1.442
O21-C7	1.405
C20:C15	1.389
C1-H22	1.085
C1-H23	1.088
C1-H24	1.085
C7-H25	1.089
C8-H26	1.087
C8-H27	1.088
C9-H28	1.086
C9-H29	1.089
C10-H30	1.087
N11-H31	1.014
C16-H32	1.081
C17-H33	1.081
C18-H34	1.081
C19-H35	1.080
C20-H36	1.080

angle	value (degrees)
C1-S2-O3	109.5
C1-S2-O4	109.4
C1-S2-C5	102.7
O3-S2-O4	120.3
O3-S2-C5	106.7
O4-S2-C5	106.7
S2-C5-O6	119.4
S2-C5-C7	114.6
O6-C5-C7	126.0
C5-C7-C8	109.9
C5-C7-O21	110.5
C8-C7-O21	105.2
C7-C8-C9	101.0
C8-C9-C10	104.1